## Vibrations of Nc1nc([N+](=O)[O-])cs1, C3H3N3O2S, calculated (isolated molecules, harmonic)

Vibrational wavenumbers, cm⁻¹: 54, 162, 202, 268, 296, 358, 400, 500, 520, 565, 596, 642, 702, 728, 796, 802, 874, 969, 1092, 1135, 1332, 1351, 1399, 1558, 1576, 1606, 1654, 3288, 3578, 3696
Zero-point energy: 195.6 kJ/mol
Entropy at 298.15 K (vibrations below 60 cm^-1 counted as 60): 370.1 J/(mol K)
Rotational constants (GHz): 3.150, 1.011, 0.766